Conformers, calculated (isolated molecules, atoms numbered as in the SMILES, hydrogens last, ±0.4 kJ/mol):

CS[C@H]1CC[C@H]2C[C@](S)(Cl)[C@H](P(C)C)CCC[C@@H]2CN1C#N

| conformer | shape | energy above the lowest (kJ/mol) |
| --- | --- | --- |
| 1 | C1-S2-C3-C4 67°; C7-C8-S9-H34 -176°; C8-C11-P12-C13 84° | 0.00 |
| 2 | C1-S2-C3-C4 171°; C7-C8-S9-H34 -56°; C8-C11-P12-C13 154° | 2.16 |
| 3 | C1-S2-C3-C4 173°; C7-C8-S9-H34 69°; C8-C11-P12-C13 68° | 8.33 |
| 4 | C1-S2-C3-C4 173°; C7-C8-S9-H34 169°; C8-C11-P12-C13 -89° | 8.95 |
| 5 | C1-S2-C3-C4 172°; C7-C8-S9-H34 -56°; C8-C11-P12-C13 27° | 10.34 |

CS[C@H]1CC[C@H]2C[C@](S)(Cl)[C@@H](P(C)C)CCC[C@@H]2CN1C#N

| conformer | shape | energy above the lowest (kJ/mol) |
| --- | --- | --- |
| 1 | C1-S2-C3-C4 147°; C7-C8-S9-H34 170°; C8-C11-P12-C13 180° | 0.00 |
| 2 | C1-S2-C3-C4 148°; C7-C8-S9-H34 169°; C8-C11-P12-C13 180° | 0.03 |
| 3 | C1-S2-C3-C4 177°; C7-C8-S9-H34 -170°; C8-C11-P12-C13 104° | 1.91 |
| 4 | C1-S2-C3-C4 -62°; C7-C8-S9-H34 -170°; C8-C11-P12-C13 106° | 4.82 |
| 5 | C1-S2-C3-C4 177°; C7-C8-S9-H34 165°; C8-C11-P12-C13 -167° | 6.39 |

CS[C@H]1CC[C@H]2C[C@@](S)(Cl)[C@H](P(C)C)CCC[C@@H]2CN1C#N

| conformer | shape | energy above the lowest (kJ/mol) |
| --- | --- | --- |
| 1 | C1-S2-C3-C4 175°; C7-C8-S9-H34 62°; C8-C11-P12-C13 178° | 0.00 |
| 2 | C1-S2-C3-C4 174°; C7-C8-S9-H34 64°; C8-C11-P12-C13 -78° | 0.04 |
| 3 | C1-S2-C3-C4 174°; C7-C8-S9-H34 64°; C8-C11-P12-C13 64° | 8.79 |
| 4 | C1-S2-C3-C4 174°; C7-C8-S9-H34 -173°; C8-C11-P12-C13 65° | 12.92 |
| 5 | C1-S2-C3-C4 172°; C7-C8-S9-H34 176°; C8-C11-P12-C13 -155° | 14.13 |